**Conformers (calculated, isolated molecules, atoms numbered as in the SMILES, hydrogens last, ±0.4 kJ/mol)**

CC(=O)c1cnc(/N=N/c2ccc(N(C)C)cc2)s1

conformer	shape	energy above the lowest (kJ/mol)
1	C1-C2-C4-C5 179°; N6-C7-N8-N9 -180°; N8-N9-C10-C11 0°; C12-C13-N14-C15 -170°	0.0
2	C1-C2-C4-C5 0°; N6-C7-N8-N9 -3°; N8-N9-C10-C11 0°; C12-C13-N14-C15 13°	12.4
3	C1-C2-C4-C5 1°; N6-C7-N8-N9 15°; N8-N9-C10-C11 2°; C12-C13-N14-C15 -12°	12.7

CC(=O)c1cnc(OCc2ccccn2)nn1

conformer	shape	energy above the lowest (kJ/mol)
1	C1-C2-C4-C5 179°; N6-C7-O8-C9 179°; C7-O8-C9-C10 -179°; O8-C9-C10-C11 2°	0.0
2	C1-C2-C4-C5 -179°; N6-C7-O8-C9 0°; C7-O8-C9-C10 -178°; O8-C9-C10-C11 1°	2.7
3	C1-C2-C4-C5 180°; N6-C7-O8-C9 -3°; C7-O8-C9-C10 -76°; O8-C9-C10-C11 -16°	2.8
4	C1-C2-C4-C5 -178°; N6-C7-O8-C9 -177°; C7-O8-C9-C10 80°; O8-C9-C10-C11 -105°	4.1

CC(=O)c1cnc2c(c1)NCN2

conformer	shape	energy above the lowest (kJ/mol)
1	C1-C2-C4-C5 1°	0.0
2	C1-C2-C4-C5 -179°	7.8